**Heats of reaction (calculated, gas phase, 298.15 K, machine-learned potential, ±0.7 kcal/mol)**

reaction	heat of reaction (kcal/mol)	ΔG (kcal/mol)
O=C(O)C=Cc1cccs1 + O[N+](=O)[O-] (nitric acid) → O=C(O)C=Cc1ccc([N+](=O)[O-])s1 + O (water)	-25.4	-24.0
O=C(O)C=Cc1cccs1 + [H][H] (hydrogen) → O=C(O)CCc1cccs1	-24.1	-15.3
O=C(O)C=Cc1cccs1 + Br (hydrogen bromide) → O=C(O)C(Br)Cc1cccs1	-8.6	2.2
O=C(O)C=Cc1cccs1 + CO (methanol) → COC(=O)C=Cc1cccs1 + O (water)	-5.0	-3.8
C#CC=CC(=O)OCC#N + O (water) → C#CCC(O)C(=O)OCC#N	-7.3	4.1
C#CC=CC(=O)OCC#N + O (water) → C#CC=CC(=O)OCC(N)=O	-22.3	-11.1
C#CC=CC(=O)OCC#N + ClCl (chlorine) → C#CC=CC(=O)OC(Cl)C#N + Cl (hydrogen chloride)	-24.1	-23.3
C#CC=CC(=O)OCC#N + Cl (hydrogen chloride) → C#CC(Cl)CC(=O)OCC#N	-8.4	2.6
C#CC=CC(=O)OCC1CO1 + [H][H] (hydrogen) → C=CC=CC(=O)OCC1CO1	-43.6	-34.6
C#CC=CC(=O)OCC1CO1 + BrBr (bromine) → C#CC(Br)C(Br)C(=O)OCC1CO1	-18.5	-6.7
C#CC=CC(=O)OCC1CO1 + O (water) → C#CC=CC(=O)O + OCC1CO1 (hydroxymethyloxirane)	2.3	1.1
C#CC=CC(=O)OCC1CO1 + Cl (hydrogen chloride) → C#CCC(Cl)C(=O)OCC1CO1	-7.8	2.7